Electron affinities of radicals (calculated, gas phase, 298.15 K, machine-learned potential, ±0.02 eV):

radical	anion	electron affinity (eV)
COC(=O)[C]1CO1	COC(=O)[C-]1CO1	1.446
CC(C)c1cccc2c1[N]C(C1CC1)=C2	CC(C)c1cccc2cc(C3CC3)[n-]c12	2.464
O=CN(CCl)C[CH]C(=O)O	O=CN(CCl)C[CH-]C(=O)O	2.526
[O]C(=O)CCN(C=O)CCl	O=CN(CCl)CCC(=O)[O-]	3.944